Vibrations (computed, isolated molecules, harmonic):

**C#C[C@H](F)CCC(=O)O, C6H7FO2**

Vibrational wavenumbers, cm⁻¹: 44, 47, 98, 142, 223, 227, 299, 392, 476, 520, 548, 560, 633, 646, 658, 689, 795, 847, 958, 1005, 1027, 1091, 1120, 1175, 1223, 1263, 1322, 1343, 1376, 1419, 1434, 1468, 1475, 1814, 2183, 3067, 3072, 3097, 3112, 3126, 3464, 3772
Zero-point energy: 3.301 eV
Entropy at 298.15 K (vibrations below 60 cm^-1 counted as 60): 402.4 J/(mol K)
Rotational constants (GHz): 3.742, 0.809, 0.757

**C#C[C@H](F)CNC(C)=O, C6H8FNO**

Vibrational wavenumbers, cm⁻¹: 39, 56, 62, 77, 150, 220, 254, 326, 392, 447, 488, 513, 556, 614, 652, 673, 691, 838, 918, 998, 1023, 1061, 1094, 1101, 1153, 1273, 1295, 1336, 1374, 1406, 1418, 1464, 1480, 1496, 1553, 1750, 2183, 3059, 3082, 3095, 3138, 3146, 3160, 3462, 3662
Zero-point energy: 3.610 eV
Entropy at 298.15 K (vibrations below 60 cm^-1 counted as 60): 421.5 J/(mol K)
Rotational constants (GHz): 3.733, 0.827, 0.751

**C#C[C@H](F)COC(F)(F)F, C5H4F4O**

Vibrational wavenumbers, cm⁻¹: 25, 53, 93, 142, 180, 225, 276, 389, 440, 450, 525, 562, 626, 636, 663, 689, 696, 877, 921, 1010, 1101, 1124, 1140, 1196, 1274, 1284, 1311, 1336, 1378, 1450, 1508, 2187, 3071, 3084, 3137, 3461
Zero-point energy: 2.388 eV
Entropy at 298.15 K (vibrations below 60 cm^-1 counted as 60): 412.1 J/(mol K)
Rotational constants (GHz): 2.986, 0.629, 0.581

**C#C[C@H](F)CSC, C5H7FS**

Vibrational wavenumbers, cm⁻¹: 53, 101, 129, 187, 200, 262, 278, 417, 486, 558, 652, 689, 723, 793, 832, 941, 985, 998, 1062, 1100, 1221, 1267, 1354, 1369, 1371, 1445, 1474, 1496, 2179, 3052, 3059, 3082, 3121, 3141, 3167, 3463
Zero-point energy: 2.896 eV
Entropy at 298.15 K (vibrations below 60 cm^-1 counted as 60): 381.5 J/(mol K)
Rotational constants (GHz): 5.093, 1.145, 1.006

**C#C[C@H](F)C[N+](=O)[O-], C4H4FNO2**

Vibrational wavenumbers, cm⁻¹: 43, 75, 124, 181, 264, 387, 438, 516, 560, 630, 663, 699, 733, 901, 941, 1004, 1111, 1122, 1241, 1300, 1379, 1392, 1412, 1466, 1626, 2187, 3106, 3109, 3188, 3461
Zero-point energy: 2.186 eV
Entropy at 298.15 K (vibrations below 60 cm^-1 counted as 60): 372.2 J/(mol K)
Rotational constants (GHz): 4.843, 1.142, 1.093

**C#C[C@H](F)Cc1ccc(C#N)cc1, C11H8FN**

Vibrational wavenumbers, cm⁻¹: 33, 51, 75, 117, 146, 168, 223, 270, 318, 403, 408, 414, 456, 543, 548, 558, 644, 655, 657, 693, 700, 765, 813, 851, 855, 904, 927, 976, 990, 1042, 1048, 1075, 1131, 1200, 1219, 1222, 1239, 1307, 1321, 1349, 1373, 1394, 1446, 1479, 1550, 1614, 1662, 2183, 2280, 3057, 3076, 3111, 3187, 3196, 3210, 3212, 3460
Zero-point energy: 4.266 eV
Entropy at 298.15 K (vibrations below 60 cm^-1 counted as 60): 450.2 J/(mol K)
Rotational constants (GHz): 1.715, 0.436, 0.403